Proton affinities of NC(=O)CNC(=O)CCl (computed, gas phase, 298.15 K, ±2 kJ/mol):

ion formed: atom, proton affinity (kJ/mol)
- NC(=O)CNC(=[OH+])CCl: O, 901.8
- NC(=[OH+])CNC(=O)CCl: O, 901.1